Calculated geometry (gas phase, Å, at the energy minimum)

O=C/C=C\C=C\CC(=O)O, C7H8O3

18
O=C/C=C\C=C\CC(=O)O
O 0.99 0.81 -4.62
C 0.80 0.59 -3.44
C 0.84 1.65 -2.43
C 0.64 1.46 -1.11
C 0.35 0.20 -0.44
C 0.18 0.14 0.89
C -0.09 -1.13 1.63
C -1.26 -1.00 2.58
O -1.81 0.02 2.88
O -1.62 -2.20 3.07
H 0.59 -0.43 -3.10
H 1.05 2.64 -2.80
H 0.69 2.32 -0.46
H 0.28 -0.71 -1.02
H 0.24 1.04 1.48
H 0.77 -1.41 2.24
H -0.28 -1.96 0.95
H -2.35 -2.04 3.68

Rotational constants (GHz): 4.434, 0.392, 0.375

Cc1ccc([C@H](Br)CS(C)(=O)=O)cc1, C10H13BrO2S

27
Cc1ccc([C@H](Br)CS(C)(=O)=O)cc1
C -1.18 1.40 -3.41
C -0.83 1.18 -1.97
C -1.78 0.72 -1.06
C -1.46 0.54 0.28
C -0.17 0.81 0.74
C 0.18 0.49 2.16
Br 0.87 2.09 3.08
C 1.23 -0.59 2.31
S 0.66 -2.21 1.81
C 0.80 -2.26 0.05
O 1.59 -3.16 2.34
O -0.74 -2.30 2.15
C 0.78 1.28 -0.16
C 0.46 1.46 -1.50
H -0.34 1.15 -4.06
H -2.04 0.79 -3.71
H -1.44 2.44 -3.59
H -2.78 0.49 -1.40
H -2.20 0.15 0.97
H -0.70 0.22 2.72
H 2.15 -0.37 1.76
H 1.49 -0.74 3.36
H 0.50 -3.28 -0.22
H 1.83 -2.08 -0.23
H 0.13 -1.54 -0.40
H 1.78 1.52 0.18
H 1.21 1.82 -2.19

Rotational constants (GHz): 0.475, 0.387, 0.242

C1CCCC(CO[C@H]2CCc3nnsc32)CC1, C13H20N2OS

37
C1CCCC(CO[C@H]2CCc3nnsc32)CC1
C -3.37 -0.74 0.92
C -2.97 -1.06 2.36
C -1.83 -2.07 2.45
C -0.45 -1.57 2.02
C -0.38 -0.94 0.63
C 1.08 -0.77 0.24
O 1.16 -0.37 -1.11
C 2.46 0.06 -1.48
C 2.47 0.28 -3.01
C 2.12 1.77 -3.26
C 2.52 2.39 -1.96
N 2.65 3.68 -1.57
N 2.97 3.80 -0.33
S 3.12 2.29 0.43
C 2.74 1.46 -0.98
C -1.08 0.42 0.59
C -2.57 0.38 0.25
H -3.28 -1.65 0.33
H -4.43 -0.47 0.88
H -3.83 -1.49 2.88
H -2.72 -0.14 2.90
H -2.10 -2.94 1.85
H -1.74 -2.42 3.48
H 0.24 -2.41 2.07
H -0.09 -0.83 2.74
H -0.83 -1.61 -0.11
H 1.63 -1.71 0.37
H 1.54 -0.02 0.90
H 3.20 -0.68 -1.16
H 3.48 0.09 -3.37
H 1.79 -0.41 -3.49
H 2.66 2.18 -4.11
H 1.06 1.90 -3.44
H -0.93 0.90 1.56
H -0.59 1.06 -0.15
H -3.01 1.35 0.53
H -2.70 0.30 -0.83

Rotational constants (GHz): 0.806, 0.213, 0.206

O=C[C@H](O)CC(=O)CC1CC1, C8H12O3

23
O=C[C@H](O)CC(=O)CC1CC1
O -1.42 -1.80 -2.47
C -0.48 -1.31 -3.04
C -0.06 0.15 -2.89
O 1.33 0.29 -3.08
C -0.54 0.70 -1.56
C 0.05 -0.04 -0.38
O 1.05 -0.72 -0.51
C -0.65 0.10 0.94
C 0.15 -0.40 2.11
C -0.15 0.13 3.48
C 1.11 0.53 2.77
H 0.15 -1.89 -3.74
H -0.54 0.69 -3.70
H 1.74 -0.13 -2.32
H -1.63 0.66 -1.49
H -0.25 1.75 -1.47
H -1.60 -0.44 0.84
H -0.92 1.15 1.08
H 0.46 -1.43 2.04
H -0.07 -0.55 4.31
H -0.93 0.87 3.57
H 1.18 1.54 2.39
H 2.05 0.13 3.13

Rotational constants (GHz): 2.449, 0.542, 0.500

N#CC1=CCC[C@H]1CCl, C7H8ClN

17
N#CC1=CCC[C@H]1CCl
N 2.29 2.43 1.16
C 1.56 1.54 1.02
C 0.66 0.46 0.78
C 0.02 -0.24 1.72
C -0.80 -1.35 1.11
C -0.86 -0.96 -0.37
C 0.37 -0.06 -0.62
C 0.12 1.06 -1.61
Cl -0.26 0.40 -3.22
H 0.11 -0.07 2.78
H -1.79 -1.44 1.57
H -0.29 -2.30 1.27
H -1.76 -0.38 -0.56
H -0.88 -1.82 -1.04
H 1.22 -0.64 -0.97
H -0.73 1.67 -1.30
H 1.00 1.70 -1.72

Rotational constants (GHz): 1.873, 0.993, 0.668

F[C@]12CCCCCC[C@@H]1NC2, C9H16FN

27
F[C@]12CCCCCC[C@@H]1NC2
F 1.59 0.52 -0.96
C 0.32 1.07 -0.72
C 0.34 1.75 0.62
C 0.81 0.89 1.79
C 0.01 -0.40 2.03
C 0.47 -1.64 1.22
C -0.51 -2.15 0.17
C -0.47 -1.42 -1.17
C -0.79 0.06 -1.09
N -0.99 0.74 -2.41
C -0.12 1.86 -1.95
H 0.97 2.63 0.55
H -0.68 2.11 0.82
H 0.75 1.51 2.69
H 1.86 0.64 1.65
H -1.05 -0.21 1.85
H 0.09 -0.64 3.09
H 1.43 -1.43 0.75
H 0.65 -2.45 1.93
H -0.29 -3.20 -0.03
H -1.52 -2.12 0.57
H 0.51 -1.54 -1.63
H -1.20 -1.87 -1.85
H -1.67 0.22 -0.47
H -0.51 0.21 -3.12
H 0.70 2.13 -2.62
H -0.70 2.74 -1.71

Rotational constants (GHz): 1.534, 1.082, 0.781